**Proton affinities (calculated, isolated molecules, 298.15 K, machine-learned potential, ±0.5 kcal/mol)**

**O=C(S)C1CCCCC1**

ion formed: atom, proton affinity (kcal/mol)
[OH+]=C(S)C1CCCCC1: O, 198.8

**O=C(S)c1ncno1**

O=C(S)c1[nH+]cno1: N, 194.5
O=C(S)c1nc[nH+]o1: N, 185.7
[OH+]=C(S)c1ncno1: O, 184.8
O=C([SH2+])c1ncno1: S, 167.8